Isomers (calculated, gas phase, 298.15 K):

C7H11ClO2S (±2 kJ/mol):

{"isomer": "C[S@@](=O)[C@H]1CC[C@@H](CCl)C1=O", "enthalpy_above_the_lowest_of_these_kj_per_mol": 0}
{"isomer": "CC#CCC[C@@H](Cl)S(C)(=O)=O", "enthalpy_above_the_lowest_of_these_kj_per_mol": 118}
{"isomer": "C#CC[C@@H](Cl)CCS(C)(=O)=O", "enthalpy_above_the_lowest_of_these_kj_per_mol": 120}
{"isomer": "C#CCCC[C@@H](Cl)S(C)(=O)=O", "enthalpy_above_the_lowest_of_these_kj_per_mol": 137}

C15H20O3 (±1.2 kJ/mol):

{"isomer": "COc1ccc([C@H]2CC[C@H](OC(C)=O)CC2)cc1", "enthalpy_above_the_lowest_of_these_kj_per_mol": 0}
{"isomer": "COc1ccc([C@H]2CC[C@@H](OC(C)=O)CC2)cc1", "enthalpy_above_the_lowest_of_these_kj_per_mol": 1}

C6H11ClO3 (±1.9 kJ/mol):

{"isomer": "CC(C)COC(=O)[C@@H](O)Cl", "enthalpy_above_the_lowest_of_these_kj_per_mol": 0}
{"isomer": "COC[C@@H](Cl)CCC(=O)O", "enthalpy_above_the_lowest_of_these_kj_per_mol": 11}
{"isomer": "O=C(CCCl)OCCCO", "enthalpy_above_the_lowest_of_these_kj_per_mol": 18}
{"isomer": "CO[C@@H](Cl)CCOC(C)=O", "enthalpy_above_the_lowest_of_these_kj_per_mol": 27}
{"isomer": "COC(=O)[C@@H](Cl)CCCO", "enthalpy_above_the_lowest_of_these_kj_per_mol": 32}
{"isomer": "COCC[C@@H](Cl)OC(C)=O", "enthalpy_above_the_lowest_of_these_kj_per_mol": 42}
{"isomer": "COCCC(=O)C[C@@H](O)Cl", "enthalpy_above_the_lowest_of_these_kj_per_mol": 79}
{"isomer": "COCCC(=O)[C@@H](O)CCl", "enthalpy_above_the_lowest_of_these_kj_per_mol": 93}

C6H11BO4S (±0.9 kJ/mol):

{"isomer": "CS(=O)(=O)[C@@H]1C[C@H]1/C=C\\B(O)O", "enthalpy_above_the_lowest_of_these_kj_per_mol": 0}
{"isomer": "CS(=O)(=O)[C@@H]1C[C@H]1/C=C/B(O)O", "enthalpy_above_the_lowest_of_these_kj_per_mol": 0}
{"isomer": "CS(=O)(=O)[C@@H]1C[C@@H]1/C=C/B(O)O", "enthalpy_above_the_lowest_of_these_kj_per_mol": 3}
{"isomer": "CS(=O)(=O)[C@@H]1C[C@@H]1/C=C\\B(O)O", "enthalpy_above_the_lowest_of_these_kj_per_mol": 7}

C8H11N (±1.7 kJ/mol):

{"isomer": "Cc1ccnc(C)c1C", "enthalpy_above_the_lowest_of_these_kj_per_mol": 0}
{"isomer": "Cc1c[nH]c2c1CCC2", "enthalpy_above_the_lowest_of_these_kj_per_mol": 54}

C7H9NO4 (±0.9 kJ/mol):

{"isomer": "CC(=O)O/C=C\\[C@@H]1C[C@H]1[N+](=O)[O-]", "enthalpy_above_the_lowest_of_these_kj_per_mol": 0}
{"isomer": "CC(=O)O/C=C/[C@@H]1C[C@H]1[N+](=O)[O-]", "enthalpy_above_the_lowest_of_these_kj_per_mol": 2}
{"isomer": "CC(=O)O/C=C\\[C@@H]1C[C@@H]1[N+](=O)[O-]", "enthalpy_above_the_lowest_of_these_kj_per_mol": 4}
{"isomer": "CC(=O)O/C=C/[C@@H]1C[C@@H]1[N+](=O)[O-]", "enthalpy_above_the_lowest_of_these_kj_per_mol": 11}

C16H31N3O (±1.3 kJ/mol):

{"isomer": "CN[C@@]12C[C@H](NC3(N(C)C)CCCC3)CC[C@@H]1CCO2", "enthalpy_above_the_lowest_of_these_kj_per_mol": 0}
{"isomer": "CN[C@@]12C[C@@H](NC3(N(C)C)CCCC3)CC[C@@H]1CCO2", "enthalpy_above_the_lowest_of_these_kj_per_mol": 5}
{"isomer": "CN[C@@]12C[C@H](NC3(N(C)C)CCCC3)CC[C@H]1CCO2", "enthalpy_above_the_lowest_of_these_kj_per_mol": 14}
{"isomer": "CN[C@@]12C[C@@H](NC3(N(C)C)CCCC3)CC[C@H]1CCO2", "enthalpy_above_the_lowest_of_these_kj_per_mol": 25}

C10H19NO (±0.9 kJ/mol):

{"isomer": "C1CC[C@@H]2CCCN[C@H]2COC1", "enthalpy_above_the_lowest_of_these_kj_per_mol": 0}
{"isomer": "C1CC[C@@H]2CCCN[C@@H]2COC1", "enthalpy_above_the_lowest_of_these_kj_per_mol": 1}